# Calculated conformers (gas phase, atoms numbered as in the SMILES, hydrogens last, machine-learned potential, ±0.1 kcal/mol)

## CC(C)(C=O)c1cccc(/C=C\OC(F)(F)F)c1

conformer	shape	relative energy (kcal/mol)
1	C1-C2-C4-O5 123°; C1-C2-C6-C7 174°; C9-C10-C11-C12 -179°; C11-C12-O13-C14 179°; C12-O13-C14-F15 -180°	0.00
2	C1-C2-C4-O5 -123°; C1-C2-C6-C7 -171°; C9-C10-C11-C12 -174°; C11-C12-O13-C14 174°; C12-O13-C14-F15 60°	0.02
3	C1-C2-C4-O5 -123°; C1-C2-C6-C7 -172°; C9-C10-C11-C12 179°; C11-C12-O13-C14 172°; C12-O13-C14-F15 179°	0.02
4	C1-C2-C4-O5 3°; C1-C2-C6-C7 -64°; C9-C10-C11-C12 -175°; C11-C12-O13-C14 170°; C12-O13-C14-F15 180°	0.03
5	C1-C2-C4-O5 121°; C1-C2-C6-C7 173°; C9-C10-C11-C12 3°; C11-C12-O13-C14 173°; C12-O13-C14-F15 179°	0.38

## CC(C)(C=O)c1oc(O)c(O)c1Cl

conformer	shape	relative energy (kcal/mol)
1	C1-C2-C4-O5 -113°; C1-C2-C6-O7 11°; O7-C8-O9-H21 180°; C8-C10-O11-H22 179°	0.00
2	C1-C2-C4-O5 7°; C1-C2-C6-O7 -169°; O7-C8-O9-H21 -179°; C8-C10-O11-H22 -176°	0.71
3	C1-C2-C4-O5 -103°; C1-C2-C6-O7 19°; O7-C8-O9-H21 68°; C8-C10-O11-H22 -6°	0.86
4	C1-C2-C4-O5 -112°; C1-C2-C6-O7 2°; O7-C8-O9-H21 177°; C8-C10-O11-H22 162°	1.37
5	C1-C2-C4-O5 -114°; C1-C2-C6-O7 -43°; O7-C8-O9-H21 90°; C8-C10-O11-H22 -176°	1.47

## CC(C)(C=O)n1nnc(S(=O)(=O)N/C=C/Cl)n1

conformer	shape	relative energy (kcal/mol)
1	C1-C2-C4-O5 89°; C1-C2-N6-N7 -14°; N8-C9-S10-O11 -74°; C9-S10-N13-C14 69°; S10-N13-C14-C15 -135°	0.00
2	C1-C2-C4-O5 97°; C1-C2-N6-N7 155°; N8-C9-S10-O11 -151°; C9-S10-N13-C14 -68°; S10-N13-C14-C15 134°	0.05
3	C1-C2-C4-O5 98°; C1-C2-N6-N7 -12°; N8-C9-S10-O11 37°; C9-S10-N13-C14 -66°; S10-N13-C14-C15 135°	0.82
4	C1-C2-C4-O5 27°; C1-C2-N6-N7 -105°; N8-C9-S10-O11 35°; C9-S10-N13-C14 -67°; S10-N13-C14-C15 139°	0.88

## CC(C)(C=O)n1nnc(S(=O)(=O)N/C=C\Cl)n1

conformer	shape	relative energy (kcal/mol)
1	C1-C2-C4-O5 34°; C1-C2-N6-N7 -118°; N8-C9-S10-O11 -157°; C9-S10-N13-C14 -73°; S10-N13-C14-C15 154°	0.00
2	C1-C2-C4-O5 96°; C1-C2-N6-N7 156°; N8-C9-S10-O11 173°; C9-S10-N13-C14 72°; S10-N13-C14-C15 -155°	0.23
3	C1-C2-C4-O5 35°; C1-C2-N6-N7 -113°; N8-C9-S10-O11 -36°; C9-S10-N13-C14 69°; S10-N13-C14-C15 -144°	0.37
4	C1-C2-C4-O5 -94°; C1-C2-N6-N7 -158°; N8-C9-S10-O11 -45°; C9-S10-N13-C14 71°; S10-N13-C14-C15 -146°	0.56

## CC(C)(CB(O)O)c1[nH]cnc1NC(=O)c1ccnnc1

conformer	shape	relative energy (kcal/mol)
1	C1-C2-C4-B5 -168°; C2-C4-B5-O6 -83°; C4-B5-O6-H30 -180°; C4-B5-O7-H31 -1°; C1-C2-C8-N9 -138°; hydrogen bond O7-H···O15 1.84 Å	0.00
2	C1-C2-C4-B5 -94°; C2-C4-B5-O6 -92°; C4-B5-O6-H30 2°; C4-B5-O7-H31 -179°; C1-C2-C8-N9 -32°; hydrogen bond O6-H···O15 1.96 Å	3.77
3	C1-C2-C4-B5 -59°; C2-C4-B5-O6 102°; C4-B5-O6-H30 1°; C4-B5-O7-H31 177°; C1-C2-C8-N9 171°	5.74
4	C1-C2-C4-B5 169°; C2-C4-B5-O6 -132°; C4-B5-O6-H30 -178°; C4-B5-O7-H31 177°; C1-C2-C8-N9 156°	9.78

## CC(C)(CB(O)O)c1cnsc1

conformer	shape	relative energy (kcal/mol)
1	C1-C2-C4-B5 167°; C2-C4-B5-O6 -116°; C4-B5-O6-H21 178°; C4-B5-O7-H22 -179°; C1-C2-C8-C9 -60°	0.00
2	C1-C2-C4-B5 -59°; C2-C4-B5-O6 -89°; C4-B5-O6-H21 -2°; C4-B5-O7-H22 1°; C1-C2-C8-C9 -57°	0.55